Deprotonation enthalpies, calculated (isolated molecules, 298.15 K, ±3 kJ/mol)

OB(O)C1CCC(Cl)(OC2CCCCN2)S1

ion formed: atom | deprotonation enthalpy (kJ/mol)
[O-]B(O)C1CCC(Cl)(OC2CCCCN2)S1: O | 1476

CC(=O)OCC(=O)Nc1cccc(C#N)c1

CC(=O)OCC(=O)[N-]c1cccc(C#N)c1: N | 1402
[CH2-]C(=O)OCC(=O)Nc1cccc(C#N)c1: C | 1448
CC(=O)O[CH-]C(=O)Nc1cccc(C#N)c1: C | 1482

CN(C)CNC(=O)CN

CN(C)C[N-]C(=O)CN: N | 1492
CN(C)CNC(=O)[CH-]N: C | 1573